# Computed electron affinities of radicals (gas phase, 298.15 K, ±0.7 kcal/mol)

radical: anion | electron affinity (kcal/mol)
COC([CH]C(N)=O)=NCc1ccc([N+](=O)[O-])cc1: COC([CH-]C(N)=O)=NCc1ccc([N+](=O)[O-])cc1 | 63.4
COC(CC([NH])=O)=NCc1ccc([N+](=O)[O-])cc1: COC(CC([NH-])=O)=NCc1ccc([N+](=O)[O-])cc1 | 82.9